Bond dissociation enthalpies, calculated (gas phase, 298.15 K, some bonds left out, ±2 kJ/mol)

**CSc1coc(C(=O)O)n1**

| bond | radicals formed | bond dissociation enthalpy (kJ/mol) |
| --- | --- | --- |
| C-H | CSc1[c]oc(C(=O)O)n1 + [H] | 512.5 |
| O-H | CSc1coc(C([O])=O)n1 + [H] | 466.5 |
| C-O | CSc1coc([C]=O)n1 + [OH] | 459.9 |
| C-C | CSc1co[c]n1 + O=[C]O | 449.1 |
| C-H | [CH2]Sc1coc(C(=O)O)n1 + [H] | 399.5 |
| C-S | C[S] + O=C(O)c1n[c]co1 | 388.0 |
| C-S | [CH3] + O=C(O)c1nc([S])co1 | 282.8 |

**Nc1cccc(NC[N+](=O)[O-])c1**

| bond | radicals formed | bond dissociation enthalpy (kJ/mol) |
| --- | --- | --- |
| C-H | Nc1[c]ccc(NC[N+](=O)[O-])c1 + [H] | 478.6 |
| C-H | Nc1cc[c]c(NC[N+](=O)[O-])c1 + [H] | 476.0 |
| C-H | Nc1[c]c(NC[N+](=O)[O-])ccc1 + [H] | 474.0 |
| C-H | Nc1c[c]cc(NC[N+](=O)[O-])c1 + [H] | 471.5 |
| C-N | [NH2] + O=[N+]([O-])CNc1c[c]ccc1 | 438.9 |
| C-N | Nc1c[c]ccc1 + [NH]C[N+](=O)[O-] | 427.5 |
| N-H | Nc1cccc([N]C[N+](=O)[O-])c1 + [H] | 388.2 |
| N-H | [NH]c1cccc(NC[N+](=O)[O-])c1 + [H] | 383.8 |
| C-H | Nc1cccc(N[CH][N+](=O)[O-])c1 + [H] | 345.5 |
| C-N | [NH]c1cccc(N)c1 + [CH2][N+](=O)[O-] | 319.6 |
| C-N | [CH2]Nc1cccc(N)c1 + O=[N+][O-] | 231.0 |

**CP(C)(=O)c1cccc(-c2ccncc2)c1**

| bond | radicals formed | bond dissociation enthalpy (kJ/mol) |
| --- | --- | --- |
| C-C | CP(C)(=O)c1c[c]ccc1 + [c]1ccncc1 | 492.3 |
| C-H | CP(C)(=O)c1cccc(-c2[c]cncc2)c1 + [H] | 472.7 |
| C-H | CP(C)(=O)c1c[c]cc(-c2ccncc2)c1 + [H] | 471.8 |
| C-H | CP(C)(=O)c1cc[c]c(-c2ccncc2)c1 + [H] | 471.2 |
| C-H | CP(C)(=O)c1[c]ccc(-c2ccncc2)c1 + [H] | 467.9 |
| C-H | CP(C)(=O)c1[c]c(-c2ccncc2)ccc1 + [H] | 466.3 |
| C-H | CP(C)(=O)c1cccc(-c2c[c]ncc2)c1 + [H] | 449.9 |
| C-H | [CH2]P(C)(=O)c1cccc(-c2ccncc2)c1 + [H] | 430.2 |
| C-P | C[P](C)=O + [c]1cccc(-c2ccncc2)c1 | 406.9 |
| C-P | [CH3] + C[P](=O)c1cccc(-c2ccncc2)c1 | 357.7 |

**OCCN1CC1**

| bond | radicals formed | bond dissociation enthalpy (kJ/mol) |
| --- | --- | --- |
| O-H | [O]CCN1CC1 + [H] | 447.2 |
| C-H | OCCN1[CH]C1 + [H] | 438.3 |
| C-O | [OH] + [CH2]CN1CC1 | 403.4 |
| C-H | OC[CH]N1CC1 + [H] | 402.4 |
| C-H | O[CH]CN1CC1 + [H] | 395.5 |
| C-C | [CH2]O + [CH2]N1CC1 | 353.9 |
| C-N | [CH2]CO + C1C[N]1 | 340.0 |

**COc1cocc1C**

| bond | radicals formed | bond dissociation enthalpy (kJ/mol) |
| --- | --- | --- |
| C-H | COc1[c]occ1C + [H] | 503.5 |
| C-H | COc1co[c]c1C + [H] | 499.6 |
| C-C | COc1[c]coc1 + [CH3] | 468.9 |
| C-O | C[O] + Cc1[c]coc1 | 440.3 |
| C-H | [CH2]Oc1cocc1C + [H] | 410.7 |
| C-H | [CH2]c1cocc1OC + [H] | 379.5 |
| C-O | [CH3] + Cc1cocc1[O] | 246.3 |

**CC(=O)OCCCCCCO**

| bond | radicals formed | bond dissociation enthalpy (kJ/mol) |
| --- | --- | --- |
| C-O | C[C]=O + [O]CCCCCCO | 418.7 |
| C-H | CC(=O)OCCCC[CH]CO + [H] | 414.7 |
| C-H | [CH2]C(=O)OCCCCCCO + [H] | 412.3 |
| C-H | CC(=O)OCCC[CH]CCO + [H] | 412.0 |
| C-H | CC(=O)OCC[CH]CCCO + [H] | 411.9 |
| C-H | CC(=O)O[CH]CCCCCO + [H] | 410.2 |
| C-H | CC(=O)OC[CH]CCCCO + [H] | 405.9 |
| C-O | [CH2]CCCCCOC(C)=O + [OH] | 393.4 |
| C-C | [CH3] + O=[C]OCCCCCCO | 393.3 |
| C-H | CC(=O)OCCCCC[CH]O + [H] | 386.9 |
| C-C | [CH2]COC(C)=O + [CH2]CCCO | 376.8 |
| C-C | [CH2]OC(C)=O + [CH2]CCCCO | 373.5 |
| C-O | CC([O])=O + [CH2]CCCCCO | 372.8 |
| C-C | [CH2]CCOC(C)=O + [CH2]CCO | 372.5 |
| C-C | [CH2]CCCOC(C)=O + [CH2]CO | 372.1 |
| C-C | [CH2]CCCCOC(C)=O + [CH2]O | 360.2 |